# Reaction enthalpies from bond strengths, calculated (isolated molecules, 298.15 K, bond dissociation enthalpies in kJ/mol, from a machine-learned potential, ±2 kJ/mol)

NCCCOC(F)(F)F + hydrogen, [H][H] → NCCCO + fluoroform, FC(F)F
Broken: O-C in NCCCOC(F)(F)F 440.5, H-H in hydrogen, [H][H] 435.4
Formed: O-H in NCCCO 447.0, C-H in fluoroform, FC(F)F 446.1
ΔH = 875.9 - 893.1 = -17.2 kJ/mol

C=C(C=O)COC=Cc1cccs1 + water, O → OC=Cc1cccs1 + C=C(C=O)CO
Broken: C-O in C=C(C=O)COC=Cc1cccs1 424.0, O-H in water, O 496.4
Formed: C-O in OC=Cc1cccs1 460.0, O-H in C=C(C=O)CO 443.2
ΔH = 920.4 - 903.2 = 17.2 kJ/mol